## Conformers (calculated, gas phase, atoms numbered as in the SMILES, hydrogens last, machine-learned potential, ±0.1 kcal/mol)

### C#CC[C@H](C=C)C[C@H](C#N)C=C

conformer: shape | energy above the lowest (kcal/mol)
- 1: C2-C3-C4-C5 -64°; C3-C4-C5-C6 117°; C3-C4-C7-C8 -175°; C4-C7-C8-C9 -173°; C7-C8-C11-C12 -118° | 0.00
- 2: C2-C3-C4-C5 74°; C3-C4-C5-C6 -123°; C3-C4-C7-C8 -53°; C4-C7-C8-C9 -53°; C7-C8-C11-C12 -113° | 0.10
- 3: C2-C3-C4-C5 -175°; C3-C4-C5-C6 114°; C3-C4-C7-C8 -178°; C4-C7-C8-C9 -79°; C7-C8-C11-C12 119° | 0.24
- 4: C2-C3-C4-C5 74°; C3-C4-C5-C6 -123°; C3-C4-C7-C8 -53°; C4-C7-C8-C9 -53°; C7-C8-C11-C12 -4° | 0.89
- 5: C2-C3-C4-C5 62°; C3-C4-C5-C6 121°; C3-C4-C7-C8 -173°; C4-C7-C8-C9 -165°; C7-C8-C11-C12 11° | 1.06

### CN/C(=N\OC=O)c1cc(OCc2ncoc2OC)[nH]c1C

- 1: C1-N2-C3-N4 151°; C3-N4-O5-C6 -180°; N4-O5-C6-O7 -180°; N2-C3-C8-C9 -46°; C9-C10-O11-C12 -22° | 0.00
- 2: C1-N2-C3-N4 -150°; C3-N4-O5-C6 -177°; N4-O5-C6-O7 -179°; N2-C3-C8-C9 -136°; C9-C10-O11-C12 -15° | 0.33
- 3: C1-N2-C3-N4 -150°; C3-N4-O5-C6 -176°; N4-O5-C6-O7 -180°; N2-C3-C8-C9 44°; C9-C10-O11-C12 -8° | 1.26
- 4: C1-N2-C3-N4 -150°; C3-N4-O5-C6 -176°; N4-O5-C6-O7 -179°; N2-C3-C8-C9 44°; C9-C10-O11-C12 -132°; hydrogen bond N20-H···N14 2.03 Å | 1.51
- 5: C1-N2-C3-N4 164°; C3-N4-O5-C6 180°; N4-O5-C6-O7 180°; N2-C3-C8-C9 -45°; C9-C10-O11-C12 0° | 2.53

### O=C[C@H](O)[C@@H](O)c1ccncc1

- 1: O1-C2-C3-O4 5°; C2-C3-O4-H15 -6°; C2-C3-C5-O6 175°; C3-C5-O6-H17 -48°; C3-C5-C7-C8 -82°; hydrogen bond O4-H···O1 2.03 Å; hydrogen bond O6-H···O4 2.19 Å | 0.00
- 2: O1-C2-C3-O4 -2°; C2-C3-O4-H15 0°; C2-C3-C5-O6 -68°; C3-C5-O6-H17 -177°; C3-C5-C7-C8 -98°; hydrogen bond O4-H···O1 2.03 Å | 0.99
- 3: O1-C2-C3-O4 -6°; C2-C3-O4-H15 8°; C2-C3-C5-O6 60°; C3-C5-O6-H17 59°; C3-C5-C7-C8 4°; hydrogen bond O4-H···O1 2.03 Å | 1.09
- 4: O1-C2-C3-O4 -4°; C2-C3-O4-H15 2°; C2-C3-C5-O6 -69°; C3-C5-O6-H17 -73°; C3-C5-C7-C8 74°; hydrogen bond O4-H···O1 2.03 Å | 1.99

### Cc1ccc(C=C=C[S@](C)=O)cc1

- 1: C4-C5-C6-C7 3°; C7-C8-S9-C10 -121° | 0.00
- 2: C4-C5-C6-C7 0°; C7-C8-S9-C10 -116° | 0.22
- 3: C4-C5-C6-C7 3°; C7-C8-S9-C10 -116° | 0.24
- 4: C4-C5-C6-C7 -175°; C7-C8-S9-C10 -110° | 0.25
- 5: C4-C5-C6-C7 3°; C7-C8-S9-C10 -66° | 0.75

### CNc1cncnn1

conformer: shape; energy above the lowest (kcal/mol)
- 1: C1-N2-C3-C4 171°; 0.00
- 2: C1-N2-C3-C4 -17°; 0.48

### CO[C@](O)(C[Si](C)(C)C)c1ccco1

conformer: shape | energy above the lowest (kcal/mol)
- 1: C1-O2-C3-O4 -63°; O2-C3-O4-H18 -66°; O2-C3-C5-Si6 -176°; C3-C5-Si6-C7 -170°; O2-C3-C10-C11 -120° | 0.00
- 2: C1-O2-C3-O4 -64°; O2-C3-O4-H18 -67°; O2-C3-C5-Si6 47°; C3-C5-Si6-C7 161°; O2-C3-C10-C11 -122° | 0.08
- 3: C1-O2-C3-O4 -59°; O2-C3-O4-H18 -75°; O2-C3-C5-Si6 -67°; C3-C5-Si6-C7 162°; O2-C3-C10-C11 -141° | 0.82
- 4: C1-O2-C3-O4 69°; O2-C3-O4-H18 52°; O2-C3-C5-Si6 -170°; C3-C5-Si6-C7 -49°; O2-C3-C10-C11 -120° | 1.26
- 5: C1-O2-C3-O4 -43°; O2-C3-O4-H18 -80°; O2-C3-C5-Si6 -66°; C3-C5-Si6-C7 46°; O2-C3-C10-C11 8° | 2.01